## Isomers (calculated, isolated molecules, 298.15 K, from a machine-learned potential, ±1.2 kJ/mol)

### C5H4N4

| isomer | enthalpy above the lowest of these (kJ/mol) |
| --- | --- |
| N#Cc1nccc(N)n1 | 21.5 |
| c1nc2cnncc2[nH]1 | 103.6 |
| N#Cc1ncc(N)cn1 | 61.1 |
| c1nncc2n[nH]cc12 | 181.2 |
| c1cnc2[nH]nnc2c1 | 101.1 |
| c1cnc2[nH]cnc2n1 | 11.1 |
| N#Cc1cnc(N)nc1 | 0.0 |
| c1cnc2n[nH]cc2n1 | 106.8 |
| N#Cc1ccc(N)nn1 | 121.7 |
| N#Cc1cnc(N)cn1 | 43.0 |
| c1ncc2c[nH]nc2n1 | 89.6 |
| c1cc2cn[nH]c2nn1 | 160.7 |

### C7H7F3N4O3

| isomer | enthalpy above the lowest of these (kJ/mol) |
| --- | --- |
| OC[C@@H](/C=N/O)c1cnc(OC(F)(F)F)nn1 | 2.9 |
| OC[C@@H](/C=N\O)c1cnc(OC(F)(F)F)nn1 | 0.0 |

### C15H28N4OS

| isomer | enthalpy above the lowest of these (kJ/mol) |
| --- | --- |
| O[C@@H]([C@@H]1C[C@H]2N[C@H]2NCN1)[C@@]12CCCCN[C@H]1SCCC2 | 0.0 |
| O[C@@H]([C@@H]1C[C@@H]2N[C@H]2NCN1)[C@]12CCCCN[C@@H]1SCCC2 | 74.4 |
| O[C@@H]([C@@H]1C[C@H]2N[C@H]2NCN1)[C@]12CCCCN[C@H]1SCCC2 | 15.2 |
| O[C@@H]([C@H]1C[C@@H]2N[C@@H]2NCN1)[C@@]12CCCCN[C@H]1SCCC2 | 5.7 |

### C7H16O4Si

| isomer | enthalpy above the lowest of these (kJ/mol) |
| --- | --- |
| C[Si](C)(C)C[C@@H](O)[C@H](O)C(=O)O | 0.0 |
| C[Si](C)(C)C[C@@H](O)[C@@H](O)C(=O)O | 1.5 |

### C16H29N

| isomer | enthalpy above the lowest of these (kJ/mol) |
| --- | --- |
| C[C@@H]1CNCCCC[C@@H]1/C=C/C1CCCCC1 | 0.0 |
| C[C@@H]1CNCCCC[C@@H]1/C=C\C1CCCCC1 | 3.0 |
| C[C@@H]1CNCCCC[C@H]1/C=C\C1CCCCC1 | 1.5 |
| C[C@@H]1CNCCCC[C@H]1/C=C/C1CCCCC1 | 7.5 |

### C15H21N3O2

| isomer | enthalpy above the lowest of these (kJ/mol) |
| --- | --- |
| CC(=O)N1CCC[C@@H](NCc2cccc(/C=N/O)c2)C1 | 0.0 |
| CC(=O)N1CCC[C@@H](NCc2cccc(/C=N\O)c2)C1 | 12.2 |